Calculated conformers of NCc1ccnc(-c2ccccc2)c1 (isolated molecules, atoms numbered as in the SMILES, hydrogens last, ±0.4 kJ/mol)

conformer,shape,energy above the lowest (kJ/mol)
1,H15-N1-C2-C3 174°; N1-C2-C3-C4 149°; N6-C7-C8-C9 -161°,0.0
2,H15-N1-C2-C3 174°; N1-C2-C3-C4 -33°; N6-C7-C8-C9 -155°,0.3
3,H15-N1-C2-C3 58°; N1-C2-C3-C4 87°; N6-C7-C8-C9 -25°,1.6